Calculated positions (Å), relaxed molecules. Atoms in the order of the SMILES, hydrogens last

| atom | x (Å) | y (Å) | z (Å) |
| --- | --- | --- | --- |
| N1 | 0.128 | 1.698 | 1.920 |
| C2 | 0.594 | 1.648 | 0.545 |
| C3 | 1.049 | 0.270 | 0.043 |
| C4 | -0.059 | -0.730 | 0.049 |
| C5 | -0.111 | -1.770 | 0.866 |
| O6 | -0.115 | -2.686 | 1.580 |
| O7 | -1.206 | -0.472 | -0.723 |
| C8 | -1.232 | -1.100 | -1.922 |
| F9 | -2.309 | -0.691 | -2.561 |
| F10 | -1.288 | -2.424 | -1.792 |
| F11 | -0.162 | -0.822 | -2.665 |
| H12 | -0.664 | 1.083 | 2.050 |
| H13 | 0.851 | 1.387 | 2.557 |
| H14 | 1.427 | 2.343 | 0.438 |
| H15 | -0.206 | 2.013 | -0.098 |
| H16 | 1.853 | -0.103 | 0.680 |
| H17 | 1.451 | 0.356 | -0.969 |

SMILES: NCCC(=C=O)OC(F)(F)F

| atom | x (Å) | y (Å) | z (Å) |
| --- | --- | --- | --- |
| C1 | -0.509 | 4.355 | 2.943 |
| O2 | 0.496 | 3.531 | 2.387 |
| C3 | 0.100 | 2.604 | 1.477 |
| C4 | 1.117 | 1.798 | 0.952 |
| C5 | 0.817 | 0.827 | 0.020 |
| C6 | -0.498 | 0.641 | -0.421 |
| C7 | -0.810 | -0.417 | -1.456 |
| O8 | -0.046 | -0.243 | -2.639 |
| C9 | -0.540 | -1.781 | -0.911 |
| C10 | 0.355 | -2.639 | -1.409 |
| C11 | 0.532 | -3.957 | -0.765 |
| O12 | -0.077 | -4.319 | 0.222 |
| C13 | 1.527 | -4.932 | -1.366 |
| F14 | 2.187 | -4.414 | -2.462 |
| C15 | -1.496 | 1.445 | 0.105 |
| C16 | -1.213 | 2.426 | 1.057 |
| H17 | -1.244 | 3.763 | 3.492 |
| H18 | -0.001 | 5.028 | 3.626 |
| H19 | -1.017 | 4.935 | 2.170 |
| H20 | 2.129 | 1.954 | 1.298 |
| H21 | 1.604 | 0.203 | -0.383 |
| H22 | -1.881 | -0.357 | -1.687 |
| H23 | -0.082 | 0.686 | -2.873 |
| H24 | -1.113 | -2.068 | -0.036 |
| H25 | 0.944 | -2.397 | -2.279 |
| H26 | 2.262 | -5.195 | -0.607 |
| H27 | 0.991 | -5.829 | -1.674 |
| H28 | -2.519 | 1.315 | -0.225 |
| H29 | -2.013 | 3.036 | 1.446 |

SMILES: COc1ccc([C@@H](O)/C=C/C(=O)CF)cc1